# Vibrations, calculated (gas phase, harmonic)

## NC(=O)[C@@H]1CC[C@@H](Br)CC1, C7H12BrNO

Vibrational wavenumbers, cm⁻¹: 26, 61, 138, 164, 184, 222, 229, 243, 324, 390, 438, 455, 503, 588, 636, 722, 762, 804, 825, 892, 915, 936, 986, 1025, 1047, 1072, 1083, 1117, 1129, 1173, 1211, 1238, 1258, 1299, 1304, 1320, 1337, 1370, 1372, 1390, 1391, 1435, 1488, 1494, 1500, 1508, 1627, 1763, 3015, 3036, 3038, 3042, 3043, 3086, 3088, 3092, 3101, 3109, 3608, 3753
Zero-point energy: 493 kJ/mol
Entropy at 298.15 K (vibrations below 60 cm^-1 counted as 60): 430.0 J/(mol K)
Rotational constants (GHz): 3.208, 0.349, 0.339

## NC(=O)[C@@H]1CC[C@H](CC(=O)O)CC1, C9H15NO3

Vibrational wavenumbers, cm⁻¹: 21, 34, 53, 79, 121, 180, 226, 256, 289, 298, 314, 357, 406, 426, 454, 511, 530, 550, 573, 640, 666, 669, 711, 796, 818, 838, 882, 899, 941, 951, 960, 994, 1062, 1085, 1100, 1114, 1124, 1127, 1162, 1184, 1199, 1229, 1267, 1290, 1299, 1309, 1332, 1347, 1350, 1378, 1391, 1392, 1406, 1427, 1433, 1465, 1480, 1492, 1496, 1506, 1627, 1762, 1815, 3012, 3018, 3025, 3030, 3035, 3038, 3048, 3066, 3082, 3090, 3096, 3102, 3603, 3740, 3768
Zero-point energy: 633 kJ/mol
Entropy at 298.15 K (vibrations below 60 cm^-1 counted as 60): 473.7 J/(mol K)
Rotational constants (GHz): 1.818, 0.377, 0.372

## NC(=O)[C@@H]1CC[C@@H](CC(=O)O)CC1, C9H15NO3

Vibrational wavenumbers, cm⁻¹: 22, 34, 52, 84, 102, 121, 176, 217, 233, 254, 312, 332, 399, 430, 460, 497, 527, 576, 588, 640, 649, 665, 762, 800, 805, 859, 890, 915, 925, 945, 1001, 1009, 1053, 1076, 1082, 1115, 1125, 1132, 1158, 1181, 1220, 1248, 1260, 1285, 1301, 1308, 1328, 1343, 1350, 1371, 1382, 1390, 1409, 1431, 1435, 1464, 1488, 1494, 1498, 1508, 1625, 1763, 1816, 2999, 3002, 3008, 3036, 3038, 3039, 3041, 3064, 3084, 3086, 3089, 3092, 3610, 3756, 3770
Zero-point energy: 632 kJ/mol
Entropy at 298.15 K (vibrations below 60 cm^-1 counted as 60): 484.3 J/(mol K)
Rotational constants (GHz): 2.270, 0.321, 0.309

## NC(=O)[C@@H]1CC[C@@H](N)CC1, C7H14N2O

Vibrational wavenumbers, cm⁻¹: 25, 80, 118, 170, 217, 230, 252, 292, 335, 337, 447, 474, 486, 552, 590, 648, 764, 794, 803, 850, 898, 914, 939, 975, 1009, 1050, 1062, 1084, 1088, 1126, 1134, 1157, 1218, 1246, 1281, 1287, 1298, 1328, 1346, 1349, 1370, 1381, 1418, 1430, 1435, 1488, 1495, 1500, 1510, 1625, 1655, 1762, 2949, 3014, 3023, 3026, 3039, 3042, 3067, 3071, 3088, 3093, 3492, 3577, 3611, 3757
Zero-point energy: 563 kJ/mol
Entropy at 298.15 K (vibrations below 60 cm^-1 counted as 60): 417.5 J/(mol K)
Rotational constants (GHz): 3.197, 0.712, 0.669

## NC(=O)[C@@H]1CC[C@@H](O)CC1, C7H13NO2

Vibrational wavenumbers, cm⁻¹: 25, 81, 159, 177, 215, 226, 268, 292, 336, 342, 454, 473, 488, 553, 588, 649, 763, 800, 802, 879, 916, 936, 987, 1008, 1049, 1067, 1082, 1106, 1114, 1141, 1157, 1218, 1245, 1275, 1292, 1304, 1327, 1346, 1356, 1370, 1380, 1408, 1435, 1446, 1489, 1496, 1502, 1511, 1626, 1763, 2982, 3015, 3022, 3035, 3040, 3044, 3069, 3086, 3093, 3098, 3609, 3753, 3838
Zero-point energy: 530 kJ/mol
Entropy at 298.15 K (vibrations below 60 cm^-1 counted as 60): 413.6 J/(mol K)
Rotational constants (GHz): 3.211, 0.709, 0.666

## NC(=O)C1CCCCC1 (carbamoylcyclohexane), C7H13NO

Vibrational wavenumbers, cm⁻¹: 24, 111, 132, 184, 231, 272, 314, 371, 440, 483, 514, 586, 637, 759, 799, 802, 856, 895, 910, 936, 946, 1042, 1055, 1067, 1089, 1094, 1121, 1172, 1210, 1249, 1290, 1300, 1304, 1335, 1365, 1376, 1378, 1389, 1393, 1434, 1489, 1491, 1495, 1499, 1512, 1625, 1762, 3008, 3016, 3017, 3025, 3035, 3037, 3074, 3076, 3078, 3085, 3090, 3610, 3755
Zero-point energy: 518 kJ/mol
Entropy at 298.15 K (vibrations below 60 cm^-1 counted as 60): 390.9 J/(mol K)
Rotational constants (GHz): 3.212, 1.035, 0.946